Computed bond lengths and angles of NC(=O)c1cccc(NCBr)c1 (isolated molecules, atoms numbered as in the SMILES, hydrogens last)

| bond | length (Å) |
| --- | --- |
| N1-C2 | 1.366 |
| C2=O3 | 1.216 |
| C2-C4 | 1.497 |
| C4:C5 | 1.390 |
| C5:C6 | 1.390 |
| C6:C7 | 1.387 |
| C7:C8 | 1.396 |
| C8-N9 | 1.401 |
| N9-C10 | 1.392 |
| C10-Br11 | 2.026 |
| C8:C12 | 1.392 |
| C12:C4 | 1.395 |
| N1-H13 | 1.004 |
| N1-H14 | 1.004 |
| C5-H15 | 1.080 |
| C6-H16 | 1.081 |
| C7-H17 | 1.083 |
| N9-H18 | 1.007 |
| C10-H19 | 1.081 |
| C10-H20 | 1.083 |
| C12-H21 | 1.079 |

| angle | value (degrees) |
| --- | --- |
| N1-C2-O3 | 122.3 |
| N1-C2-C4 | 115.7 |
| O3-C2-C4 | 122.0 |
| C2-C4-C5 | 117.9 |
| C2-C4-C12 | 121.6 |
| C5-C4-C12 | 120.5 |
| C4-C5-C6 | 119.3 |
| C5-C6-C7 | 120.5 |
| C6-C7-C8 | 120.3 |
| C7-C8-N9 | 118.8 |
| C7-C8-C12 | 119.4 |
| N9-C8-C12 | 121.8 |
| C8-N9-C10 | 122.1 |
| N9-C10-Br11 | 115.0 |